## Calculated conformers (isolated molecules, atoms numbered as in the SMILES, hydrogens last, ±0.1 kcal/mol)

### CCOC(=O)c1nnoc1[C@@H](N)Cl

conformer: shape | relative energy (kcal/mol)
- 1: C1-C2-O3-C4 177°; C2-O3-C4-O5 0°; O3-C4-C6-N7 4°; O9-C10-C11-N12 136°; C10-C11-N12-H20 58°; hydrogen bond N12-H···O5 2.00 Å | 0.00
- 2: C1-C2-O3-C4 -179°; C2-O3-C4-O5 0°; O3-C4-C6-N7 0°; O9-C10-C11-N12 -47°; C10-C11-N12-H20 59° | 0.62
- 3: C1-C2-O3-C4 84°; C2-O3-C4-O5 1°; O3-C4-C6-N7 1°; O9-C10-C11-N12 -46°; C10-C11-N12-H20 59° | 0.73
- 4: C1-C2-O3-C4 -179°; C2-O3-C4-O5 -2°; O3-C4-C6-N7 -179°; O9-C10-C11-N12 -38°; C10-C11-N12-H20 -180° | 1.81
- 5: C1-C2-O3-C4 -82°; C2-O3-C4-O5 -4°; O3-C4-C6-N7 179°; O9-C10-C11-N12 -36°; C10-C11-N12-H20 -180° | 1.94

### CCOC(=O)c1noc(Br)c1S

- 1: C1-C2-O3-C4 -180°; C2-O3-C4-O5 0°; O3-C4-C6-N7 0°; C9-C11-S12-H18 180° | 0.00
- 2: C1-C2-O3-C4 -84°; C2-O3-C4-O5 -1°; O3-C4-C6-N7 -1°; C9-C11-S12-H18 -180° | 0.19
- 3: C1-C2-O3-C4 180°; C2-O3-C4-O5 0°; O3-C4-C6-N7 1°; C9-C11-S12-H18 0° | 0.95
- 4: C1-C2-O3-C4 83°; C2-O3-C4-O5 1°; O3-C4-C6-N7 2°; C9-C11-S12-H18 0° | 1.08
- 5: C1-C2-O3-C4 180°; C2-O3-C4-O5 0°; O3-C4-C6-N7 -179°; C9-C11-S12-H18 0° | 2.15

### CCOC(=O)c1sc(C(=O)OC)nc1CNc1cccnc1

- 1: C1-C2-O3-C4 83°; C2-O3-C4-O5 0°; O3-C4-C6-S7 0°; S7-C8-C9-O10 1°; C8-C9-O11-C12 179°; hydrogen bond N16-H···O5 2.18 Å | 0.00
- 2: C1-C2-O3-C4 81°; C2-O3-C4-O5 2°; O3-C4-C6-S7 -6°; S7-C8-C9-O10 -1°; C8-C9-O11-C12 -180° | 0.59
- 3: C1-C2-O3-C4 -179°; C2-O3-C4-O5 1°; O3-C4-C6-S7 -2°; S7-C8-C9-O10 -1°; C8-C9-O11-C12 -180° | 0.98
- 4: C1-C2-O3-C4 -83°; C2-O3-C4-O5 -1°; O3-C4-C6-S7 -3°; S7-C8-C9-O10 -177°; C8-C9-O11-C12 180°; hydrogen bond N16-H···O5 2.16 Å | 1.66
- 5: C1-C2-O3-C4 83°; C2-O3-C4-O5 2°; O3-C4-C6-S7 -177°; S7-C8-C9-O10 1°; C8-C9-O11-C12 -180° | 2.11

### CCOC(=O)n1cc(Cc2ccc(Br)c(C)n2)cn1

- 1: C1-C2-O3-C4 179°; C2-O3-C4-O5 0°; O3-C4-N6-C7 180°; C7-C8-C9-C10 118°; C8-C9-C10-C11 -104° | 0.00
- 2: C1-C2-O3-C4 82°; C2-O3-C4-O5 2°; O3-C4-N6-C7 -180°; C7-C8-C9-C10 -118°; C8-C9-C10-C11 103° | 0.11
- 3: C1-C2-O3-C4 82°; C2-O3-C4-O5 1°; O3-C4-N6-C7 -180°; C7-C8-C9-C10 -122°; C8-C9-C10-C11 101° | 0.12
- 4: C1-C2-O3-C4 -81°; C2-O3-C4-O5 -2°; O3-C4-N6-C7 -179°; C7-C8-C9-C10 -122°; C8-C9-C10-C11 99° | 0.13
- 5: C1-C2-O3-C4 180°; C2-O3-C4-O5 0°; O3-C4-N6-C7 180°; C7-C8-C9-C10 69°; C8-C9-C10-C11 110° | 0.40

### CCOC(=O)n1cnc2c(OC(F)(F)F)cc(F)nc21

- 1: C1-C2-O3-C4 180°; C2-O3-C4-O5 0°; O3-C4-N6-C7 180°; C9-C10-O11-C12 -180°; C10-O11-C12-F13 -61° | 0.00
- 2: C1-C2-O3-C4 -83°; C2-O3-C4-O5 -2°; O3-C4-N6-C7 178°; C9-C10-O11-C12 -179°; C10-O11-C12-F13 180° | 0.16
- 3: C1-C2-O3-C4 -81°; C2-O3-C4-O5 -1°; O3-C4-N6-C7 -179°; C9-C10-O11-C12 180°; C10-O11-C12-F13 61° | 0.17
- 4: C1-C2-O3-C4 82°; C2-O3-C4-O5 3°; O3-C4-N6-C7 -179°; C9-C10-O11-C12 -93°; C10-O11-C12-F13 -64° | 1.13
- 5: C1-C2-O3-C4 180°; C2-O3-C4-O5 0°; O3-C4-N6-C7 -180°; C9-C10-O11-C12 0°; C10-O11-C12-F13 -62° | 1.17

### CCOC(=O)n1cncn1

- 1: C1-C2-O3-C4 -180°; C2-O3-C4-O5 0°; O3-C4-N6-C7 -180° | 0.00
- 2: C1-C2-O3-C4 82°; C2-O3-C4-O5 2°; O3-C4-N6-C7 -179° | 0.10
- 3: C1-C2-O3-C4 -82°; C2-O3-C4-O5 -2°; O3-C4-N6-C7 -1° | 1.14
- 4: C1-C2-O3-C4 -179°; C2-O3-C4-O5 0°; O3-C4-N6-C7 0° | 1.15